Bonds broken and formed (calculated, isolated molecules, 298.15 K, bond dissociation enthalpies in kJ/mol, ±1.8 kJ/mol)

NC(O)([SiH3])CO + [H][H] → O + NC([SiH3])CO; broken O-C in NC(O)([SiH3])CO 361, H-H in [H][H] 435; formed O-H in O 496, C-H in NC([SiH3])CO 361; ΔH 796 - 857 = -61 kJ/mol

O=CCC=CCO + Br → OCC=CBr + CC=O; broken C-C in O=CCC=CCO 393, Br-H in Br 365; formed C-Br in OCC=CBr 335, C-H in CC=O 399; ΔH 758 - 734 = 24 kJ/mol